## Isomers (computed, isolated molecules, 298.15 K)

### C6H6BrF3O (±0.9 kJ/mol)

isomer                  relative enthalpy (kJ/mol)
C=C(Br)CO/C=C/C(F)(F)F  0
C=C(Br)CO/C=C\C(F)(F)F  10

### C14H19ClSi (±3 kJ/mol)

isomer                                relative enthalpy (kJ/mol)
C[Si](C)(C)[C@@H]1CCC=C1c1ccc(Cl)cc1  0
C[Si](C)(C)/C(=C/c1ccc(Cl)cc1)C1CC1   105

### C13H17F3N3O3PS (±1.4 kJ/mol)

isomer                                                  relative enthalpy (kJ/mol)
C#C[C@@]1(SCC[P@@](C)c2nc(OC(F)(F)F)no2)C[C@H](C)OCN1   0
C#C[C@@]1(SCC[P@](C)c2nc(OC(F)(F)F)no2)C[C@H](C)OCN1    3
C#C[C@@]1(SCC[P@](C)c2nc(OC(F)(F)F)no2)C[C@@H](C)OCN1   13
C#C[C@@]1(SCC[P@@](C)c2nc(OC(F)(F)F)no2)C[C@@H](C)OCN1  19

### C8H9F3O (±0.9 kJ/mol)

isomer                   relative enthalpy (kJ/mol)
C=CCC(=O)/C=C/CC(F)(F)F  0
C=CCC(=O)/C=C\CC(F)(F)F  2

### C8H14O (±0.8 kJ/mol)

isomer                    relative enthalpy (kJ/mol)
CC[C@@H]1C[C@H]1CC(C)=O   0
CC[C@@H]1C[C@@H]1CC(C)=O  6

### C8H10O4S (±1 kJ/mol)

isomer                               relative enthalpy (kJ/mol)
C=C/C=C(/C(=O)S(C)(=O)=O)[C@@H]1CO1  0
C=C/C=C(\C(=O)S(C)(=O)=O)[C@@H]1CO1  3